Relaxed molecules: computed positions (Å); atoms in no particular order

{"atoms": ["F", "C", "C", "Si", "F", "H", "F", "H", "F", "H", "H"],
 "positions": [[-1.32, -0.8, -1.34], [-0.19, -0.19, 0.63], [-1.37, 0.01, -0.27], [1.48, 0.12, -0.17], [2.55, -0.17, 0.96], [-0.31, 0.48, 1.48], [-2.53, -0.22, 0.34], [1.71, -0.81, -1.28], [-1.42, 1.27, -0.75], [-0.22, -1.21, 1.0], [1.62, 1.52, -0.6]]}

Bonds of each atom but hydrogen, with their lengths:
F1: C3 1.34
C2: C3 1.50, Si4 1.88, H6 1.09, H10 1.09
C3: F1 1.34, C2 1.50, F7 1.33, F9 1.35
Si4: C2 1.88, F5 1.58, H8 1.47, H11 1.47
F5: Si4 1.58
F7: C3 1.33
F9: C3 1.35

SMILES: F[SiH2]CC(F)(F)F

Atoms in the order of the SMILES: F5, Si4, C2, C3, F1, F7, F9

---

{"atoms": ["H", "H", "H", "C", "C", "F", "C", "C", "S", "C", "C", "C", "C", "C", "C", "H", "H", "H", "C", "S", "C", "H", "C", "H", "C", "H"],
 "positions": [[1.2, -3.2, 1.55], [-2.8, -0.19, 0.15], [3.06, -4.33, 3.02], [2.32, -1.36, 1.68], [2.07, -2.68, 1.93], [-5.0, 1.96, -3.1], [-3.93, 0.78, -1.37], [1.88, 0.82, 0.44], [3.79, -0.86, 2.43], [-1.53, 1.01, -1.1], [-1.51, 1.88, -2.2], [1.53, -0.42, 0.9], [-0.29, 0.69, -0.4], [-2.68, 2.21, -2.88], [-3.87, 1.65, -2.45], [2.85, 1.26, 0.62], [0.93, 2.44, -0.72], [-0.57, 2.28, -2.54], [3.08, -3.29, 2.72], [-0.09, -0.81, 0.42], [4.07, -2.42, 3.06], [-4.88, 0.37, -1.07], [-2.76, 0.47, -0.7], [-2.67, 2.87, -3.73], [0.85, 1.45, -0.3], [4.96, -2.62, 3.65]]}

Bonds of each atom but hydrogen, with their lengths:
C4: C5 1.37, S9 1.72, C12 1.45
C5: H1 1.08, C4 1.37, C19 1.42
F6: C15 1.34
C7: C15 1.39, H22 1.08, C23 1.38
C8: C12 1.37, H16 1.08, C25 1.42
S9: C4 1.72, C21 1.71
C10: C11 1.40, C13 1.46, C23 1.40
C11: C10 1.40, C14 1.39, H18 1.08
C12: C4 1.45, C8 1.37, S20 1.73
C13: C10 1.46, S20 1.72, C25 1.37
C14: C11 1.39, C15 1.38, H24 1.08
C15: F6 1.34, C7 1.39, C14 1.38
C19: H3 1.08, C5 1.42, C21 1.36
S20: C12 1.73, C13 1.72
C21: S9 1.71, C19 1.36, H26 1.09
C23: H2 1.08, C7 1.38, C10 1.40
C25: C8 1.42, C13 1.37, H17 1.08

Aromatic bonds: C4:C5, C4:S9, C5:C19, C7:C15, C7:C23, C8:C12, C8:C25, S9:C21, C10:C11, C10:C23, C11:C14, C12:S20, C13:S20, C13:C25, C14:C15, C19:C21

SMILES: Fc1ccc(-c2ccc(-c3cccs3)s2)cc1

Atoms in the order of the SMILES: F6, C15, C7, C23, C10, C13, C25, C8, C12, C4, C5, C19, C21, S9, S20, C11, C14

---

{"atoms": ["H", "C", "C", "H", "H", "C", "H", "H", "H", "H", "H", "C", "H", "O", "C", "C", "H", "H", "H", "H", "O", "H", "H", "N", "C", "C"],
 "positions": [[1.41, -1.23, -0.14], [1.3, 0.73, 0.65], [1.17, 1.38, 2.95], [2.41, -0.83, 3.35], [-3.67, -2.43, -2.5], [1.98, -0.83, 2.35], [-3.7, -0.31, -1.27], [-2.06, 1.44, -2.76], [1.79, 1.37, 3.85], [1.12, 2.41, 2.59], [0.71, 1.27, -1.8], [0.78, 0.19, -1.7], [2.68, -1.31, 1.67], [-0.47, -0.41, -2.08], [-2.77, -0.72, -1.67], [-2.76, -1.87, -2.34], [1.04, 1.76, 0.43], [-1.37, 0.22, -0.35], [1.05, -1.42, 2.36], [-1.84, -2.26, -2.73], [-1.81, 1.47, -1.83], [0.16, 1.07, 3.23], [1.48, -0.18, -2.45], [1.76, 0.53, 1.94], [1.19, -0.19, -0.32], [-1.57, 0.14, -1.42]]}

Bonds of each atom but hydrogen, with their lengths:
C2: H17 1.08, N24 1.38, C25 1.34
C3: H9 1.09, H10 1.09, H22 1.09, N24 1.45
C6: H4 1.09, H13 1.09, H19 1.10, N24 1.44
C12: H11 1.09, O14 1.44, H23 1.09, C25 1.49
O14: C12 1.44, C26 1.40
C15: H7 1.09, C16 1.33, C26 1.50
C16: H5 1.08, C15 1.33, H20 1.07
O21: H8 0.96, C26 1.41
N24: C2 1.38, C3 1.45, C6 1.44
C25: H1 1.08, C2 1.34, C12 1.49
C26: O14 1.40, C15 1.50, H18 1.09, O21 1.41

Double bonds: C2=C25, C15=C16

SMILES: C=C[C@H](O)OC/C=C/N(C)C

Atoms in the order of the SMILES: C16, C15, C26, O21, O14, C12, C25, C2, N24, C6, C3